Acidities (computed, isolated molecules, 298.15 K, from a machine-learned potential, ±2 kJ/mol):

NCCCCCC(N)=O

ion formed        atom  deprotonation enthalpy (kJ/mol)
[NH-]C(=O)CCCCCN  N     1504
NCCCC[CH-]C(N)=O  C     1565

CC(=O)OC(N)(O)CS(C)(=O)=O

ion formed                      atom  deprotonation enthalpy (kJ/mol)
[CH2-]C(=O)OC(N)(O)CS(C)(=O)=O  C     1468
[CH2-]S(=O)(=O)CC(N)(O)OC(C)=O  C     1485

CSCC(=O)ON=CC(C)=O

ion formed               atom  deprotonation enthalpy (kJ/mol)
CS[CH-]C(=O)ON=CC(C)=O   C     1446
[CH2-]C(=O)C=NOC(=O)CSC  C     1469

CCC1CCCC1CN

ion formed       atom  deprotonation enthalpy (kJ/mol)
CCC1CCCC1C[NH-]  N     1648